# Calculated conformers of CS[C@@]1(P(C)C)CC[C@H](NC(C)=O)C[C@@H]1[N+](=O)[O-] (gas phase, atoms numbered as in the SMILES, hydrogens last, ±0.1 kcal/mol)

conformer,shape,energy above the lowest (kcal/mol)
1,C1-S2-C3-P4 178°; S2-C3-P4-C5 71°; C8-C9-N10-C11 156°; C9-N10-C11-C12 175°; C14-C15-N16-O17 127°; S2 on C3 equatorial; P4 on C3 axial; N10 on C9 equatorial; N16 on C15 equatorial,0.00
2,C1-S2-C3-P4 -73°; S2-C3-P4-C5 -176°; C8-C9-N10-C11 86°; C9-N10-C11-C12 -179°; C14-C15-N16-O17 -63°; S2 on C3 axial; P4 on C3 equatorial; N10 on C9 axial; N16 on C15 axial; hydrogen bond N10-H···O17 1.98 Å,0.09
3,C1-S2-C3-P4 -91°; S2-C3-P4-C5 51°; C8-C9-N10-C11 85°; C9-N10-C11-C12 -178°; C14-C15-N16-O17 -63°; S2 on C3 axial; P4 on C3 equatorial; N10 on C9 axial; N16 on C15 axial; hydrogen bond N10-H···O17 1.96 Å,1.55
4,C1-S2-C3-P4 178°; S2-C3-P4-C5 72°; C8-C9-N10-C11 -62°; C9-N10-C11-C12 -177°; C14-C15-N16-O17 123°; S2 on C3 equatorial; P4 on C3 axial; N10 on C9 equatorial; N16 on C15 equatorial,2.98